Conformers (computed, isolated molecules, atoms numbered as in the SMILES, hydrogens last, ±0.004 eV):

CS/C=C/COO

conformer,shape,ΔE (eV)
1,C1-S2-C3-C4 -175°; C3-C4-C5-O6 109°; C4-C5-O6-O7 -71°; C5-O6-O7-H15 88°,0.000
2,C1-S2-C3-C4 -149°; C3-C4-C5-O6 -125°; C4-C5-O6-O7 66°; C5-O6-O7-H15 122°,0.036
3,C1-S2-C3-C4 -153°; C3-C4-C5-O6 -120°; C4-C5-O6-O7 -171°; C5-O6-O7-H15 -118°,0.041
4,C1-S2-C3-C4 -154°; C3-C4-C5-O6 -120°; C4-C5-O6-O7 -177°; C5-O6-O7-H15 115°,0.044
5,C1-S2-C3-C4 158°; C3-C4-C5-O6 -102°; C4-C5-O6-O7 -68°; C5-O6-O7-H15 111°,0.048

FC(F)(F)c1coc(COCc2cscn2)c1CNc1ncno1

conformer,shape,ΔE (eV)
1,F1-C2-C5-C6 -112°; O7-C8-C9-O10 114°; C8-C9-O10-C11 -73°; C9-O10-C11-C12 79°; O10-C11-C12-C13 -127°; hydrogen bond N19-H···N16 2.00 Å,0.000
2,F1-C2-C5-C6 -124°; O7-C8-C9-O10 -119°; C8-C9-O10-C11 68°; C9-O10-C11-C12 -159°; O10-C11-C12-C13 -114°; hydrogen bond N19-H···N16 1.91 Å,0.007
3,F1-C2-C5-C6 121°; O7-C8-C9-O10 -64°; C8-C9-O10-C11 -71°; C9-O10-C11-C12 -77°; O10-C11-C12-C13 -86°; hydrogen bond N19-H···N16 1.94 Å,0.024
4,F1-C2-C5-C6 -121°; O7-C8-C9-O10 119°; C8-C9-O10-C11 162°; C9-O10-C11-C12 -157°; O10-C11-C12-C13 -124°; hydrogen bond N19-H···N16 2.02 Å,0.035
5,F1-C2-C5-C6 -116°; O7-C8-C9-O10 -167°; C8-C9-O10-C11 158°; C9-O10-C11-C12 -165°; O10-C11-C12-C13 -132°; hydrogen bond N19-H···N16 2.05 Å,0.140

N#CC[C@H](Cl)CCCF

conformer,shape,ΔE (eV)
1,C2-C3-C4-Cl5 -174°; C3-C4-C6-C7 -176°; C4-C6-C7-C8 180°; C6-C7-C8-F9 -61°,0.000
2,C2-C3-C4-Cl5 72°; C3-C4-C6-C7 -57°; C4-C6-C7-C8 -62°; C6-C7-C8-F9 71°,0.002
3,C2-C3-C4-Cl5 67°; C3-C4-C6-C7 -179°; C4-C6-C7-C8 52°; C6-C7-C8-F9 52°,0.007
4,C2-C3-C4-Cl5 -176°; C3-C4-C6-C7 -177°; C4-C6-C7-C8 70°; C6-C7-C8-F9 -68°,0.008
5,C2-C3-C4-Cl5 -63°; C3-C4-C6-C7 -177°; C4-C6-C7-C8 176°; C6-C7-C8-F9 -61°,0.024